# Tautomeric equilibria (computed, isolated molecules, 298.15 K, from a machine-learned potential, ±2 kJ/mol)

tautomer A: tautomer B | ΔH (A to B) (kJ/mol) | ΔG (A to B) (kJ/mol)
- CC(=O)CC#CCc1ccccc1: CC(O)=CC#CCc1ccccc1 | 15 | 16
- CC(=O)CC#CCc1ccccc1: C=C(O)CC#CCc1ccccc1 | 51 | 52
- CC(=O)NCC#CCC#N: CC(O)=NCC#CCC#N | 51 | 53
- CC(=O)NCC#CCC#N: C=C(O)NCC#CCC#N | 101 | 105
- CC(=O)NCC#CCC(C)(C)C: CC(O)=NCC#CCC(C)(C)C | 51 | 57
- CC(=O)NCC#CCC(C)(C)C: C=C(O)NCC#CCC(C)(C)C | 102 | 107
- CC(=O)NCC#CCC(C)C: C=C(O)NCC#CCC(C)C | 100 | 106
- CC(=O)NCC#CCC(C)C: CC(O)=NCC#CCC(C)C | 52 | 56
- CC(=O)NCC#CCC(N)=O: C=C(O)NCC#CCC(=N)O | 163 | 165
- CC(=O)NCC#CCC(N)=O: CC(=O)NCC#CC=C(N)O | 67 | 69
- CC(=O)NCC#CCC(N)=O: C=C(O)NCC#CC=C(N)O | 176 | 180
- CC(=O)NCC#CCC(N)=O: C=C(O)NCC#CCC(N)=O | 104 | 107
- CC(=O)NCC#CCC=O: C=C(O)NCC#CCC=O | 102 | 105
- CC(=O)NCC#CCC=O: CC(=O)NCC#CC=CO | 5 | 6
- CC(=O)NCC#CCC=O: C=C(O)NCC#CC=CO | 107 | 113
- CC(=O)NCC#CCC=O: CC(O)=NCC#CCC=O | 50 | 56
- CC(=O)NCC#CCCO: C=C(O)NCC#CCCO | 107 | 111
- CC(=O)NCC#CCCO: CC(O)=NCC#CCCO | 58 | 56
- CC(=O)NCC#CCN: C=C(O)NCC#CCN | 102 | 106
- CC(=O)NCC#CCN: CC(O)=NCC#CCN | 54 | 56